Electron affinities of radicals, computed (isolated molecules, 298.15 K, ±2 kJ/mol):

radical: anion | electron affinity (kJ/mol)
CCc1cccc(CC[NH])c1: CCc1cccc(CC[NH-])c1 | 93
[NH]c1ccc(O)o1: [NH-]c1ccc(O)o1 | 96
Nc1ccc([O])o1: Nc1ccc([O-])o1 | 122
COC(=O)[CH]C(C)(C)c1ccccc1: COC(=O)[CH-]C(C)(C)c1ccccc1 | 178
NC(=O)[CH]N=CCC=O: NC(=O)[CH-]N=CCC=O | 195
CCCC([O])CCc1ccccc1: CCCC([O-])CCc1ccccc1 | 212
CC(=O)CNS(=O)(=O)[CH]OC(C)=O: CC(=O)CNS(=O)(=O)[CH-]OC(C)=O | 219
[CH2]C(=O)Nc1cc2c(Cl)noc2c(C(=CC#N)S(N)(=O)=O)c1C=O: [CH2-]C(=O)Nc1cc2c(Cl)noc2c(C(=CC#N)S(N)(=O)=O)c1C=O | 229
CC(=O)[CH]NS(=O)(=O)COC(C)=O: CC(=O)[CH-]NS(=O)(=O)COC(C)=O | 237
[S]c1nc(C2CC2)cs1: [S-]c1nc(C2CC2)cs1 | 249
C=C[CH]C(=O)Br: C=C[CH-]C(=O)Br | 255
[CH2]C(=O)OCS(=O)(=O)NCC(C)=O: [CH2-]C(=O)OCS(=O)(=O)NCC(C)=O | 265
[CH2]C(=O)CNS(=O)(=O)COC(C)=O: [CH2-]C(=O)CNS(=O)(=O)COC(C)=O | 270
NC(=O)CN=C[CH]C=O: NC(=O)CN=C[CH-]C=O | 275
[NH]C(=O)CN=CCC=O: [NH-]C(=O)CN=CCC=O | 306
CC(=O)C[N]S(=O)(=O)COC(C)=O: CC(=O)C[N-]S(=O)(=O)COC(C)=O | 356
CC(=O)Nc1cc2c(Cl)noc2c(C(=CC#N)S([NH])(=O)=O)c1C=O: CC(=O)Nc1cc2c(Cl)noc2c(C(=CC#N)S([NH-])(=O)=O)c1C=O | 431